Molecules in contact (calculated, isolated molecules, best geometry found, against the relaxed molecules far apart, ±0.4 kJ/mol)

pair: interaction energy (kJ/mol) | closest contact
CC(O)=S with chloroform, ClC(Cl)Cl: -23 | H···Cl 2.41 Å
pyridinium, c1cc[nH+]cc1 with fluoromethane, CF: -53 | H···F 1.78 Å
C=CC#[N+][O-] with methane, C: -7 | H···H 2.72 Å

13
CC(O)=S and ClC(Cl)Cl, interaction energy -23 kJ/mol
C 0.0243 2.1213 -1.8291
C -0.2148 1.0059 -0.8660
O 0.1154 -0.1659 -1.4013
S -0.8011 1.1863 0.6469
H 1.0844 2.1524 -2.0790
H -0.2850 3.0676 -1.4037
H -0.5235 1.9239 -2.7498
H -0.0548 -0.8676 -0.7531
Cl 1.8126 -1.6921 2.1214
C 0.0811 -1.9838 2.1023
Cl -0.4308 -2.9007 3.5072
Cl -0.3854 -2.8224 0.6122
H -0.4223 -1.0249 2.0919

17
c1cc[nH+]cc1 and CF, interaction energy -53 kJ/mol
C -1.1395 -2.1783 -1.6067
C -0.4789 -2.3349 -0.3921
C 0.0146 -1.2175 0.2472
N -0.1513 -0.0085 -0.3109
C -0.7836 0.1778 -1.4799
C -1.2941 -0.9091 -2.1566
H -1.5321 -3.0420 -2.1228
H -0.3453 -3.3062 0.0563
H 0.5401 -1.2378 1.1884
H 0.2290 0.7917 0.1933
H -0.8577 1.1941 -1.8320
H -1.8023 -0.7594 -3.0956
C 1.5460 2.6356 2.3083
F 1.1140 1.5214 1.5520
H 1.9538 3.3642 1.6176
H 0.6842 3.0275 2.8355
H 2.3029 2.2814 2.9978

13
C=CC#[N+][O-] and C, interaction energy -7 kJ/mol
C 2.0931 -0.2360 -0.4670
C 1.8568 0.1874 0.7798
C 0.5722 0.6113 1.2230
N -0.4254 0.9785 1.6920
O -1.4864 1.3493 2.1401
H 1.3073 -0.2784 -1.2058
H 3.0859 -0.5456 -0.7541
H 2.6488 0.2253 1.5152
C -1.9303 -0.4580 -0.9837
H -1.3094 -1.2633 -0.5996
H -2.7627 -0.8798 -1.5393
H -2.3077 0.1356 -0.1557
H -1.3421 0.1736 -1.6448